## Electron affinities of radicals, calculated (isolated molecules, 298.15 K, ±2 kJ/mol)

{"radical": "CCCOC(=O)[CH]S(C)(=O)=O", "anion": "CCCOC(=O)[CH-]S(C)(=O)=O", "electron_affinity_kj_per_mol": 303}
{"radical": "[CH2]S(=O)(=O)CC(=O)OCCC", "anion": "[CH2-]S(=O)(=O)CC(=O)OCCC", "electron_affinity_kj_per_mol": 238}